Calculated proton affinities (isolated molecules, 298.15 K, machine-learned potential, ±2 kJ/mol)

**C=Cc1cnccc1C(C)(C)C**

ion formed,atom,proton affinity (kJ/mol)
C=Cc1c[nH+]ccc1C(C)(C)C,N,963

**CN(CN)C(=O)CC(F)F**

ion formed,atom,proton affinity (kJ/mol)
CN(CN)C(=[OH+])CC(F)F,O,919
CN(C[NH3+])C(=O)CC(F)F,N,919